Computed enthalpies of homolysis (gas phase, 298.15 K, some bonds left out, ±0.5 kcal/mol)

NNc1cnsc1CO

bond	radicals formed	enthalpy of homolysis (kcal/mol)
N-N	[NH2] + [NH]c1cnsc1CO	50.7
C-N	[NH]N + OCc1[c]cns1	85.5
C-C	NNc1[c]snc1 + [CH2]O	104.2
C-O	[CH2]c1sncc1NN + [OH]	78.7
N-H	[NH]Nc1cnsc1CO + [H]	78.0
N-H	N[N]c1cnsc1CO + [H]	72.5
C-H	NNc1[c]nsc1CO + [H]	110.1
C-H	NNc1cnsc1[CH]O + [H]	78.5
O-H	NNc1cnsc1C[O] + [H]	106.6

NNc1cnsn1

bond	radicals formed	enthalpy of homolysis (kcal/mol)
N-N	[NH2] + [NH]c1cnsn1	56.7
C-N	[NH]N + [c]1cnsn1	88.0
N-H	[NH]Nc1cnsn1 + [H]	82.3
N-H	N[N]c1cnsn1 + [H]	73.7
C-H	NNc1[c]nsn1 + [H]	112.5

NNc1cocn1

bond	radicals formed	enthalpy of homolysis (kcal/mol)
N-N	[NH2] + [NH]c1cocn1	51.4
C-N	[NH]N + [c]1cocn1	90.4
N-H	[NH]Nc1cocn1 + [H]	80.8
N-H	N[N]c1cocn1 + [H]	77.4
C-H	NNc1[c]ocn1 + [H]	116.7
C-H	NNc1co[c]n1 + [H]	118.8

NNc1conn1

bond	radicals formed	enthalpy of homolysis (kcal/mol)
N-N	[NH2] + [NH]c1conn1	51.3
C-N	[NH]N + [c]1conn1	91.0
N-H	[NH]Nc1conn1 + [H]	81.2
N-H	N[N]c1conn1 + [H]	76.6

NNc1csc(Cl)c1

bond	radicals formed	enthalpy of homolysis (kcal/mol)
N-N	[NH2] + [NH]c1csc(Cl)c1	52.1
C-N	[NH]N + Clc1c[c]cs1	85.3
C-Cl	NNc1c[c]sc1 + [Cl]	97.7
N-H	[NH]Nc1csc(Cl)c1 + [H]	81.0
N-H	N[N]c1csc(Cl)c1 + [H]	74.6
C-H	NNc1[c]sc(Cl)c1 + [H]	113.6
C-H	NNc1[c]c(Cl)sc1 + [H]	117.4

NNc1nc(Cl)co1

bond	radicals formed	enthalpy of homolysis (kcal/mol)
N-N	[NH2] + [NH]c1nc(Cl)co1	51.5
C-N	[NH]N + Clc1co[c]n1	96.2
C-Cl	NNc1n[c]co1 + [Cl]	100.5
N-H	[NH]Nc1nc(Cl)co1 + [H]	83.8
N-H	N[N]c1nc(Cl)co1 + [H]	74.7
C-H	NNc1nc(Cl)[c]o1 + [H]	123.6

NNc1nc[nH]c1N

bond	radicals formed	enthalpy of homolysis (kcal/mol)
N-N	[NH2] + [NH]c1nc[nH]c1N	45.1
C-N	[NH]N + Nc1[c]nc[nH]1	88.7
C-N	NNc1[c][nH]cn1 + [NH2]	100.3
N-H	[NH]Nc1nc[nH]c1N + [H]	78.1
N-H	N[N]c1nc[nH]c1N + [H]	70.2
C-H	NNc1n[c][nH]c1N + [H]	115.2
N-H	NNC1=C(N)[N]C=N1 + [H]	71.1
N-H	[NH]c1[nH]cnc1NN + [H]	74.8

NNc1ncccn1

bond	radicals formed	enthalpy of homolysis (kcal/mol)
N-N	[NH2] + [NH]c1ncccn1	67.4
C-N	[NH]N + [c]1ncccn1	91.2
N-H	[NH]Nc1ncccn1 + [H]	81.1
N-H	N[N]c1ncccn1 + [H]	79.7
C-H	NNc1n[c]ccn1 + [H]	106.4
C-H	NNc1nc[c]cn1 + [H]	115.9